Calculated geometry of CC[C@H](N)[C@@]1(SC)C[C@H](S(C)(=O)=O)C1, C9H19NO2S2 (isolated molecules, Å, at the energy minimum)

33
C9H19NO2S2
C -2.27 0.76 -3.19
C -0.93 0.84 -2.47
C -1.10 1.01 -0.97
N -1.63 2.34 -0.70
C 0.19 0.66 -0.19
S 1.53 1.70 -0.81
C 2.82 1.46 0.43
C -0.06 0.62 1.34
C -0.20 -0.92 1.24
S 0.70 -1.78 2.50
C 0.55 -3.48 2.03
O 2.09 -1.41 2.38
O 0.02 -1.58 3.74
C 0.44 -0.87 -0.17
H -2.88 1.62 -2.96
H -2.81 -0.14 -2.88
H -2.13 0.71 -4.27
H -0.36 1.69 -2.85
H -0.33 -0.05 -2.68
H -1.85 0.29 -0.63
H -1.89 2.44 0.27
H -0.91 3.03 -0.88
H 3.73 1.85 -0.01
H 2.60 2.01 1.35
H 2.96 0.41 0.66
H 0.81 0.89 1.93
H -0.93 1.15 1.71
H -1.22 -1.28 1.27
H -0.50 -3.76 2.07
H 0.97 -3.61 1.04
H 1.12 -4.04 2.77
H -0.05 -1.45 -0.95
H 1.50 -1.12 -0.13

Rotational constants (GHz): 0.873, 0.331, 0.284